Calculated proton affinity by substituent (gas phase, 298.15 K, from a machine-learned potential, ±0.5 kcal/mol):

substituent: molecule, product, proton affinity (kcal/mol)
nitro: O=C(NCF)NC[N+](=O)[O-], O=[N+]([O-])CNC(=[OH+])NCF, 201.5
trifluoromethyl: O=C(NCF)NCC(F)(F)F, [OH+]=C(NCF)NCC(F)(F)F, 204.8
fluoro: O=C(NCF)NCF, [OH+]=C(NCF)NCF, 205.1
H: CNC(=O)NCF, CNC(=[OH+])NCF, 210.7
ethynyl: C#CCNC(=O)NCF, C#CCNC(=[OH+])NCF, 212.7
tert-butyl: CC(C)(C)CNC(=O)NCF, CC(C)(C)CNC(=[OH+])NCF, 215.5
acetoxy: CC(=O)OCNC(=O)NCF, CC(=O)OCNC(=[OH+])NCF, 216.2
acetyl: CC(=O)CNC(=O)NCF, CC(=O)CNC(=[OH+])NCF, 216.9
phenyl: O=C(NCF)NCc1ccccc1, [OH+]=C(NCF)NCc1ccccc1, 217.7
amino: NCNC(=O)NCF, NCNC(=[OH+])NCF, 219.7
hydroxymethyl: O=C(NCF)NCCO, OCCNC(=[OH+])NCF, 219.9
acetamido: CC(=O)NCNC(=O)NCF, CC(=O)NCNC(=[OH+])NCF, 223.4